Distorted molecules, computed positions (bohr) and forces (hartree/bohr, ±0.00018). Atoms in the order of the SMILES, hydrogens last

C#CC[C@H]1CCC=C1C(C)=O:

Energy above the relaxed shape: 0.2399 hartree

atom	x (bohr)	y (bohr)	z (bohr)	Fx (hartree/bohr)	Fy (hartree/bohr)	Fz (hartree/bohr)
C1	-4.514	-3.024	1.278	-0.0527	-0.0378	-0.0134
C2	-2.670	-2.278	2.441	-0.0360	0.0233	-0.0407
C3	-0.753	-0.565	3.312	-0.0099	-0.0878	0.1043
C4	1.633	-0.548	1.964	-0.0977	0.0458	-0.1135
C5	2.295	-2.859	0.763	0.0672	-0.0714	-0.0197
C6	1.389	-2.967	-2.298	-0.0090	-0.0745	0.1544
C7	0.671	-0.660	-2.727	-0.0247	0.2549	0.0619
C8	0.843	1.302	-0.611	0.0223	-0.1491	0.0231
C9	0.053	3.800	0.030	0.0105	-0.0043	-0.2009
C10	-0.449	5.218	-2.815	0.0300	0.0412	0.0536
O11	0.218	4.994	1.818	0.0014	0.0472	0.1135
H12	-6.376	-4.040	0.535	0.0581	0.0290	0.0222
H13	-0.412	-2.072	5.210	0.0063	0.0440	-0.0304
H14	-1.401	1.099	4.281	-0.0040	0.0095	-0.0080
H15	2.859	0.254	3.048	0.0849	0.0504	0.0585
H16	1.645	-4.461	2.101	0.0121	0.0136	-0.0336
H17	4.570	-2.885	0.653	-0.0506	-0.0068	0.0026
H18	2.773	-3.721	-3.191	0.0913	-0.0460	-0.0688
H19	-0.137	-4.166	-2.320	-0.0394	-0.0356	-0.0047
H20	0.460	0.393	-4.356	-0.0145	0.0025	-0.0467
H21	1.250	5.255	-4.163	-0.0282	-0.0066	0.0237
H22	-1.047	7.205	-2.296	0.0132	-0.0183	-0.0087
H23	-2.089	4.392	-3.463	-0.0308	-0.0233	-0.0288

Nc1cncs1:

Energy above the relaxed shape: 0.0577 hartree

atom	x (bohr)	y (bohr)	z (bohr)	Fx (hartree/bohr)	Fy (hartree/bohr)	Fz (hartree/bohr)
N1	1.644	-1.614	-2.658	0.0201	-0.0307	-0.1701
C2	0.406	-0.521	-0.926	-0.0641	0.0611	0.1781
C3	-1.058	1.721	-0.395	0.0216	-0.0303	-0.1348
N4	-1.538	2.224	1.941	-0.0291	0.0442	0.0276
C5	-0.577	0.664	3.490	-0.0116	0.0150	0.0778
S6	1.104	-1.671	2.236	0.0105	-0.0168	-0.0243
H7	0.820	-0.737	-4.326	0.0323	-0.0255	0.0218
H8	1.553	-3.558	-2.991	-0.0032	0.0247	0.0150
H9	-1.787	2.938	-2.112	0.0140	-0.0234	0.0415
H10	-0.889	1.064	5.590	0.0094	-0.0182	-0.0325